## Computed deprotonation enthalpies of COC(=O)CC(=O)OCS (isolated molecules, 298.15 K, ±2 kJ/mol)

ion formed            atom  deprotonation enthalpy (kJ/mol)
COC(=O)CC(=O)OC[S-]   S     1423
COC(=O)[CH-]C(=O)OCS  C     1427